# Computed enthalpies of isomers (isolated molecules, 298.15 K, machine-learned potential, ±0.3 kcal/mol)

## C5H4BrNO4

{"isomer": "O=C(O)[C@H]1C(=O)NC(=O)[C@H]1Br", "delta_h_relative_to_the_lowest_isomer_listed_kcal_per_mol": 1.9}
{"isomer": "O=C(O)[C@H]1C(=O)NC(=O)[C@@H]1Br", "delta_h_relative_to_the_lowest_isomer_listed_kcal_per_mol": 0.0}

## C13H16N2

{"isomer": "C/N=C(/Cc1ccc(C#N)cc1)C(C)C", "delta_h_relative_to_the_lowest_isomer_listed_kcal_per_mol": 0.3}
{"isomer": "C/N=C(\\Cc1ccc(C#N)cc1)C(C)C", "delta_h_relative_to_the_lowest_isomer_listed_kcal_per_mol": 0.0}

## C3H7BO3

{"isomer": "O=C(O)CBCO", "delta_h_relative_to_the_lowest_isomer_listed_kcal_per_mol": 68.9}
{"isomer": "CO/C=C/B(O)O", "delta_h_relative_to_the_lowest_isomer_listed_kcal_per_mol": 13.7}
{"isomer": "C=C(O)CB(O)O", "delta_h_relative_to_the_lowest_isomer_listed_kcal_per_mol": 1.9}
{"isomer": "CCC(=O)B(O)O", "delta_h_relative_to_the_lowest_isomer_listed_kcal_per_mol": 0.0}

## C13H14O3

{"isomer": "C=C[C@H](O)/C=C\\C(=O)c1ccc(OC)cc1", "delta_h_relative_to_the_lowest_isomer_listed_kcal_per_mol": 0.4}
{"isomer": "C=C[C@H](O)/C=C/C(=O)c1ccc(OC)cc1", "delta_h_relative_to_the_lowest_isomer_listed_kcal_per_mol": 0.0}